## Calculated interaction energies (isolated molecules, molecules kept rigid in the shapes that they have in contact, zero with the same shapes far apart, ±0.4 kJ/mol)

### C[S@@](=O)N1CC1 and c1ccoc1 (furan), S···C

distance (Å): energy (kJ/mol)
- 3.16: -8
- 3.36: -15
- 3.56: -17
- 3.76: -16
- 3.96: -14
- 4.26: -11
- 4.56: -8
- 5.06: -5
- 5.56: -3
- 6.56: -1
- 7.56: -1
- 9.56: 0

### CC1=CC1 and CN(C)C (trimethylamine), C···N

- 2.90: -6
- 3.10: -13
- 3.30: -15
- 3.50: -14
- 3.70: -12
- 4.00: -9
- 4.30: -6
- 4.80: -4
- 5.30: -2
- 6.30: -1
- 7.30: 0
- 9.30: 0